Proton affinity by substituent (computed, gas phase, 298.15 K, machine-learned potential, ±2 kJ/mol)

substituent: molecule, product, proton affinity (kJ/mol)
- mercapto: O=C(O)C(S)Cc1cccs1, OC(=[OH+])C(S)Cc1cccs1, 832.5
- ethyl: CCC(Cc1cccs1)C(=O)O, CCC(Cc1cccs1)C(O)=[OH+], 843.1
- phenoxy: O=C(O)C(Cc1cccs1)Oc1ccccc1, OC(=[OH+])C(Cc1cccs1)Oc1ccccc1, 843.7
- chloromethyl: O=C(O)C(CCl)Cc1cccs1, OC(=[OH+])C(CCl)Cc1cccs1, 820.3
- H: O=C(O)CCc1cccs1, OC(=[OH+])CCc1cccs1, 833.4
- trifluoromethyl: O=C(O)C(Cc1cccs1)C(F)(F)F, OC(=[OH+])C(Cc1cccs1)C(F)(F)F, 797.4
- 4-methoxyphenyl: COc1ccc(C(Cc2cccs2)C(=O)O)cc1, COc1ccc(C(Cc2cccs2)C(O)=[OH+])cc1, 867.9